Conformers (computed, gas phase, atoms numbered as in the SMILES, hydrogens last, ±0.1 kcal/mol)

[SiH3]/C=C/Cc1ccccc1

| conformer | shape | energy above the lowest (kcal/mol) |
| --- | --- | --- |
| 1 | C2-C3-C4-C5 0°; C3-C4-C5-C6 89° | 0.00 |
| 2 | C2-C3-C4-C5 120°; C3-C4-C5-C6 118° | 0.34 |
| 3 | C2-C3-C4-C5 122°; C3-C4-C5-C6 -71° | 0.37 |

[SiH3]/C=C/c1cccs1

| conformer | shape | energy above the lowest (kcal/mol) |
| --- | --- | --- |
| 1 | C2-C3-C4-C5 180° | 0.00 |
| 2 | C2-C3-C4-C5 0° | 1.16 |

C=CC=N

| conformer | shape | energy above the lowest (kcal/mol) |
| --- | --- | --- |
| 1 | C1-C2-C3-N4 -180° | 0.00 |
| 2 | C1-C2-C3-N4 -180° | 0.81 |
| 3 | C1-C2-C3-N4 2° | 2.71 |
| 4 | C1-C2-C3-N4 -30° | 3.46 |

CC(=O)CC=N

| conformer | shape | energy above the lowest (kcal/mol) |
| --- | --- | --- |
| 1 | C1-C2-C4-C5 -167°; C2-C4-C5-N6 127° | 0.00 |
| 2 | C1-C2-C4-C5 88°; C2-C4-C5-N6 -108° | 0.08 |
| 3 | C1-C2-C4-C5 -89°; C2-C4-C5-N6 116° | 1.64 |
| 4 | C1-C2-C4-C5 -170°; C2-C4-C5-N6 129° | 1.79 |
| 5 | C1-C2-C4-C5 -49°; C2-C4-C5-N6 -112° | 2.02 |

COC(=O)C=N

| conformer | shape | energy above the lowest (kcal/mol) |
| --- | --- | --- |
| 1 | C1-O2-C3-O4 0°; O2-C3-C5-N6 -179° | 0.00 |
| 2 | C1-O2-C3-O4 0°; O2-C3-C5-N6 0° | 1.00 |
| 3 | C1-O2-C3-O4 0°; O2-C3-C5-N6 1° | 2.88 |
| 4 | C1-O2-C3-O4 0°; O2-C3-C5-N6 -180° | 3.77 |

COC=N

| conformer | shape | energy above the lowest (kcal/mol) |
| --- | --- | --- |
| 1 | C1-O2-C3-N4 0° | 0.00 |
| 2 | C1-O2-C3-N4 0° | 2.79 |
| 3 | C1-O2-C3-N4 179° | 4.36 |
| 4 | C1-O2-C3-N4 179° | 5.89 |